Vibrations, computed (isolated molecules, harmonic)

**C[Si](C)(C)CS[C@H]1C[C@H]1NC(=O)CC(F)F, C10H19F2NOSSi**

Vibrational wavenumbers, cm⁻¹: 21, 29, 37, 45, 59, 72, 90, 111, 130, 146, 149, 165, 168, 181, 194, 197, 222, 240, 243, 281, 302, 336, 398, 427, 476, 530, 560, 570, 607, 648, 669, 672, 682, 690, 709, 713, 754, 767, 789, 812, 824, 859, 869, 874, 880, 904, 960, 962, 1028, 1060, 1065, 1089, 1091, 1111, 1130, 1146, 1152, 1179, 1212, 1238, 1282, 1284, 1290, 1296, 1306, 1327, 1391, 1406, 1432, 1441, 1457, 1460, 1462, 1470, 1471, 1473, 1481, 1484, 1570, 1744, 3027, 3027, 3027, 3031, 3074, 3090, 3108, 3110, 3111, 3112, 3115, 3116, 3130, 3143, 3144, 3163, 3219, 3240, 3582
Zero-point energy: 7.664 eV
Entropy at 298.15 K (vibrations below 60 cm^-1 counted as 60): 624.4 J/(mol K)
Rotational constants (GHz): 0.437, 0.344, 0.215

**C[Si](C)(C)CSC[Si@](C)(CF)c1ccccn1, C12H22FNSSi2**

Vibrational wavenumbers, cm⁻¹: 17, 22, 35, 44, 51, 62, 83, 98, 109, 116, 132, 143, 148, 160, 162, 172, 183, 187, 196, 205, 229, 238, 249, 284, 310, 339, 379, 395, 476, 598, 623, 643, 647, 669, 674, 679, 691, 708, 712, 716, 731, 752, 760, 771, 775, 793, 802, 814, 821, 850, 866, 872, 883, 915, 982, 1004, 1016, 1024, 1064, 1084, 1092, 1107, 1150, 1161, 1168, 1180, 1252, 1254, 1286, 1286, 1289, 1295, 1299, 1323, 1412, 1437, 1454, 1456, 1459, 1460, 1464, 1466, 1468, 1470, 1474, 1477, 1488, 1606, 1623, 3024, 3026, 3026, 3026, 3032, 3036, 3038, 3090, 3098, 3100, 3107, 3108, 3109, 3111, 3113, 3115, 3115, 3124, 3169, 3181, 3195, 3207
Zero-point energy: 8.534 eV
Entropy at 298.15 K (vibrations below 60 cm^-1 counted as 60): 678.1 J/(mol K)
Rotational constants (GHz): 0.505, 0.236, 0.191

**C[Si](C)(C)CSc1ccccc1, C10H16SSi**

Vibrational wavenumbers, cm⁻¹: 21, 27, 68, 77, 138, 143, 159, 162, 175, 176, 193, 220, 249, 275, 316, 407, 442, 476, 610, 624, 678, 680, 684, 702, 707, 711, 718, 747, 773, 801, 817, 848, 867, 875, 881, 908, 982, 999, 1013, 1046, 1091, 1099, 1114, 1152, 1172, 1204, 1290, 1292, 1298, 1309, 1354, 1441, 1456, 1459, 1460, 1469, 1470, 1473, 1477, 1516, 1621, 1635, 3016, 3027, 3028, 3028, 3075, 3109, 3110, 3112, 3112, 3116, 3117, 3175, 3184, 3193, 3206, 3213
Zero-point energy: 6.265 eV
Entropy at 298.15 K (vibrations below 60 cm^-1 counted as 60): 515.2 J/(mol K)
Rotational constants (GHz): 1.810, 0.306, 0.286

**C[Si](C)(C)C[Si@](C)([C@H](F)CNC(=O)O)[C@@H]1CO1, C10H22FNO3Si2**

Vibrational wavenumbers, cm⁻¹: 28, 33, 46, 53, 54, 74, 80, 88, 103, 117, 120, 143, 155, 164, 170, 178, 184, 191, 213, 218, 230, 233, 238, 255, 314, 322, 359, 391, 466, 498, 534, 563, 598, 605, 641, 655, 674, 675, 696, 703, 707, 738, 757, 770, 786, 795, 798, 814, 826, 862, 864, 877, 891, 916, 938, 972, 1017, 1030, 1072, 1096, 1101, 1152, 1166, 1186, 1220, 1250, 1261, 1285, 1288, 1289, 1297, 1316, 1326, 1356, 1365, 1397, 1411, 1456, 1458, 1460, 1466, 1466, 1472, 1475, 1476, 1479, 1526, 1588, 1799, 3020, 3024, 3024, 3028, 3030, 3031, 3058, 3077, 3103, 3105, 3106, 3107, 3108, 3109, 3115, 3117, 3122, 3123, 3127, 3195, 3663, 3818
Zero-point energy: 8.591 eV
Entropy at 298.15 K (vibrations below 60 cm^-1 counted as 60): 680.5 J/(mol K)
Rotational constants (GHz): 0.408, 0.303, 0.247

**C[Si](C)(C)C[Si](C)(C)[C@]12NCC[C@H]1CCO2, C12H27NOSi2**

Vibrational wavenumbers, cm⁻¹: 39, 55, 66, 84, 92, 120, 135, 148, 153, 156, 166, 174, 189, 195, 200, 204, 213, 224, 231, 235, 247, 257, 302, 330, 373, 408, 461, 559, 570, 597, 598, 616, 642, 679, 681, 691, 699, 701, 739, 745, 757, 761, 780, 799, 808, 826, 850, 856, 863, 866, 884, 897, 925, 948, 961, 1003, 1010, 1021, 1038, 1049, 1079, 1085, 1093, 1156, 1172, 1212, 1230, 1236, 1252, 1278, 1280, 1282, 1286, 1290, 1300, 1316, 1338, 1350, 1356, 1386, 1398, 1442, 1456, 1460, 1462, 1464, 1466, 1467, 1472, 1477, 1479, 1491, 1491, 1495, 1525, 1527, 2988, 2995, 3009, 3018, 3022, 3023, 3024, 3025, 3047, 3051, 3057, 3074, 3096, 3099, 3099, 3103, 3104, 3104, 3106, 3106, 3111, 3115, 3116, 3116, 3118, 3125, 3561
Zero-point energy: 10.157 eV
Entropy at 298.15 K (vibrations below 60 cm^-1 counted as 60): 622.9 J/(mol K)
Rotational constants (GHz): 0.655, 0.307, 0.293

**C[Si](C)(C)C[Si](C)(C)[C@H]1CCCO1, C10H24OSi2**

Vibrational wavenumbers, cm⁻¹: 23, 42, 48, 74, 89, 115, 129, 143, 158, 161, 166, 169, 175, 183, 196, 208, 210, 221, 235, 242, 255, 336, 355, 512, 571, 598, 620, 646, 678, 680, 692, 700, 704, 737, 745, 759, 778, 779, 813, 836, 853, 866, 868, 882, 886, 890, 935, 939, 964, 1016, 1038, 1076, 1083, 1121, 1195, 1204, 1261, 1280, 1282, 1284, 1286, 1289, 1292, 1310, 1339, 1354, 1384, 1398, 1455, 1460, 1460, 1463, 1465, 1468, 1471, 1474, 1478, 1485, 1489, 1501, 1535, 2953, 2996, 3022, 3023, 3023, 3023, 3024, 3030, 3036, 3046, 3058, 3087, 3100, 3102, 3105, 3105, 3105, 3106, 3108, 3112, 3119, 3122, 3123, 3127
Zero-point energy: 8.692 eV
Entropy at 298.15 K (vibrations below 60 cm^-1 counted as 60): 596.9 J/(mol K)
Rotational constants (GHz): 0.835, 0.425, 0.349